One bond to hydrogen stretched or pressed: calculated positions (Å) and forces (eV/Å, ±0.009); atoms in the order of the SMILES, hydrogens last

molecule	bond	relaxed length (Å)	length (Å)	force on H, away from its neighbour (eV/Å)	energy above the relaxed shape (eV)
C#C[C@@H](C=C)O/C=C\c1cccs1	C4–H16	1.083	0.952	6.680	0.384
O=C1OC[C@@H](C2CC2)[C@@H]1c1ccc([N+](=O)[O-])cc1	C7–H23	1.080	1.187	-2.809	0.169
CC#CCSSCc1ccc(Cl)cc1	C4–H19	1.088	1.414	-4.368	0.978
C[S@@](=O)[C@@H]1CN1c1ccc(C(F)(F)F)cc1	C1–H18	1.088	1.306	-3.960	0.529

C#C[C@@H](C=C)O/C=C\c1cccs1

C1: at (3.419, -1.959, 0.603); force (0.017, -0.005, -0.006)
C2: at (2.271, -1.709, 0.867); force (-0.034, -0.012, -0.013)
C3: at (0.874, -1.395, 1.179); force (0.142, -0.013, 0.034)
C4: at (0.696, -0.642, 2.470); force (6.093, -1.802, -1.131)
C5: at (1.666, -0.355, 3.333); force (0.106, -0.058, -0.077)
O6: at (0.236, -0.693, 0.104); force (-0.024, 0.019, -0.010)
C7: at (0.784, 0.516, -0.198); force (0.032, -0.012, 0.023)
C8: at (0.168, 1.394, -0.999); force (0.008, 0.032, -0.005)
C9: at (-1.134, 1.232, -1.617); force (-0.022, -0.022, -0.013)
C10: at (-2.014, 0.173, -1.601); force (0.016, 0.012, 0.004)
C11: at (-3.200, 0.429, -2.336); force (0.023, 0.050, 0.004)
C12: at (-3.213, 1.672, -2.904); force (0.007, -0.037, 0.004)
S13: at (-1.781, 2.535, -2.548); force (-0.003, -0.006, 0.012)
H14: at (4.427, -2.190, 0.359); force (0.007, 0.000, 0.000)
H15: at (0.313, -2.328, 1.233); force (-0.003, -0.015, -0.003)
H16: at (-0.203, -0.375, 2.636); force (-6.302, 1.874, 1.183)
H17: at (2.689, -0.653, 3.148); force (0.012, 0.007, 0.015)
H18: at (1.453, 0.182, 4.245); force (-0.018, 0.008, 0.008)
H19: at (1.759, 0.720, 0.225); force (-0.020, 0.000, -0.010)
H20: at (0.704, 2.313, -1.193); force (-0.008, -0.019, 0.001)
H21: at (-1.802, -0.747, -1.083); force (-0.004, 0.004, -0.003)
H22: at (-4.008, -0.278, -2.438); force (-0.020, -0.014, -0.011)
H23: at (-3.982, 2.119, -3.510); force (-0.007, 0.009, -0.006)

O=C1OC[C@@H](C2CC2)[C@@H]1c1ccc([N+](=O)[O-])cc1

O1: at (1.084, 3.386, 0.103); force (0.000, 0.007, -0.005)
C2: at (0.128, 2.769, -0.260); force (0.013, -0.019, 0.020)
O3: at (-1.104, 3.325, -0.359); force (-0.014, 0.008, -0.006)
C4: at (-2.055, 2.349, -0.815); force (0.013, -0.022, 0.021)
C5: at (-1.440, 0.993, -0.483); force (-0.014, 0.027, -0.022)
C6: at (-1.967, -0.141, -1.307); force (-0.026, 0.022, -0.066)
C7: at (-3.207, -0.864, -0.859); force (-1.642, -0.818, -1.866)
C8: at (-1.869, -1.543, -0.778); force (-0.051, -0.041, -0.041)
C9: at (0.050, 1.304, -0.675); force (-0.010, -0.002, -0.014)
C10: at (0.992, 0.390, 0.046); force (0.010, 0.013, 0.016)
C11: at (1.230, 0.537, 1.413); force (0.001, 0.005, -0.009)
C12: at (2.047, -0.356, 2.090); force (-0.001, 0.000, 0.004)
C13: at (2.625, -1.395, 1.378); force (-0.002, -0.008, -0.028)
N14: at (3.491, -2.346, 2.086); force (0.006, 0.017, 0.052)
O15: at (3.632, -2.194, 3.291); force (-0.008, 0.004, -0.024)
O16: at (4.016, -3.232, 1.429); force (0.002, -0.019, -0.022)
C17: at (2.419, -1.566, 0.018); force (0.019, -0.003, 0.058)
C18: at (1.597, -0.663, -0.640); force (-0.022, 0.008, -0.024)
H19: at (-2.190, 2.468, -1.892); force (-0.006, 0.000, -0.006)
H20: at (-2.996, 2.541, -0.309); force (0.001, 0.001, -0.005)
H21: at (-1.608, 0.779, 0.577); force (0.000, -0.003, 0.012)
H22: at (-1.841, -0.019, -2.377); force (0.006, -0.002, 0.016)
H23: at (-3.972, -1.230, -1.690); force (1.792, 0.868, 1.981)
H24: at (-3.661, -0.542, 0.066); force (-0.072, -0.022, -0.042)
H25: at (-1.662, -2.336, -1.480); force (0.012, 0.000, 0.010)
H26: at (-1.428, -1.673, 0.200); force (-0.009, -0.007, 0.004)
H27: at (0.271, 1.282, -1.748); force (-0.001, 0.000, 0.004)
H28: at (0.792, 1.366, 1.952); force (-0.002, -0.005, 0.000)
H29: at (2.247, -0.256, 3.145); force (-0.001, 0.001, -0.001)
H30: at (2.895, -2.385, -0.496); force (0.004, -0.009, -0.014)
H31: at (1.419, -0.780, -1.700); force (0.001, 0.000, -0.004)

CC#CCSSCc1ccc(Cl)cc1

C1: at (-0.216, -0.497, -4.760); force (0.009, 0.015, -0.011)
C2: at (-0.026, 0.125, -3.454); force (-0.011, -0.032, -0.069)
C3: at (0.113, 0.647, -2.375); force (0.008, 0.340, 0.253)
C4: at (0.337, 1.259, -1.075); force (-0.502, 3.558, -0.254)
S5: at (2.112, 1.045, -0.660); force (-0.209, 0.139, -0.022)
S6: at (2.262, 1.966, 1.139); force (0.030, -0.009, -0.016)
C7: at (1.930, 0.614, 2.330); force (-0.035, 0.002, -0.013)
C8: at (0.586, -0.009, 2.135); force (0.025, -0.009, 0.001)
C9: at (0.460, -1.202, 1.428); force (0.016, -0.015, -0.014)
C10: at (-0.793, -1.744, 1.159); force (0.006, -0.017, -0.011)
C11: at (-1.925, -1.084, 1.613); force (-0.025, -0.016, -0.003)
Cl12: at (-3.490, -1.746, 1.282); force (0.006, 0.001, 0.001)
C13: at (-1.825, 0.100, 2.335); force (-0.013, 0.023, 0.009)
C14: at (-0.568, 0.631, 2.588); force (-0.008, 0.040, 0.015)
H15: at (0.304, -1.451, -4.811); force (-0.002, 0.000, 0.001)
H16: at (-1.273, -0.673, -4.949); force (0.003, -0.006, 0.003)
H17: at (0.169, 0.146, -5.550); force (-0.005, -0.015, 0.018)
H18: at (-0.265, 0.780, -0.306); force (-0.075, 0.321, 0.015)
H19: at (0.056, 2.645, -1.097); force (0.767, -4.301, 0.087)
H20: at (2.012, 1.102, 3.302); force (0.005, 0.000, 0.006)
H21: at (2.727, -0.120, 2.238); force (0.010, -0.009, 0.005)
H22: at (1.346, -1.706, 1.066); force (-0.012, 0.008, 0.006)
H23: at (-0.893, -2.663, 0.601); force (0.000, 0.009, 0.007)
H24: at (-2.719, 0.595, 2.684); force (0.011, -0.009, -0.006)
H25: at (-0.484, 1.564, 3.131); force (-0.002, -0.017, -0.010)

C[S@@](=O)[C@@H]1CN1c1ccc(C(F)(F)F)cc1

C1: at (-1.373, 2.382, -2.442); force (-2.030, -2.756, -0.360)
S2: at (-1.877, 3.210, -0.930); force (-0.135, -0.228, -0.143)
O3: at (-3.349, 3.345, -0.981); force (0.044, 0.055, 0.051)
C4: at (-1.534, 1.816, 0.146); force (0.015, -0.001, 0.024)
C5: at (-0.970, 2.068, 1.494); force (0.000, 0.003, 0.021)
N6: at (-0.133, 1.577, 0.404); force (-0.017, 0.035, -0.011)
C7: at (0.336, 0.247, 0.442); force (0.021, -0.033, 0.013)
C8: at (0.061, -0.636, -0.600); force (-0.001, -0.004, -0.012)
C9: at (0.590, -1.919, -0.583); force (0.013, -0.009, 0.015)
C10: at (1.393, -2.325, 0.477); force (-0.004, 0.004, -0.024)
C11: at (2.005, -3.691, 0.466); force (-0.016, -0.021, -0.020)
F12: at (1.223, -4.584, -0.153); force (0.003, 0.008, 0.007)
F13: at (3.184, -3.704, -0.174); force (0.009, 0.003, -0.003)
F14: at (2.232, -4.148, 1.702); force (0.001, -0.001, 0.018)
C15: at (1.671, -1.446, 1.518); force (-0.005, 0.031, 0.001)
C16: at (1.144, -0.163, 1.501); force (0.006, -0.016, 0.008)
H17: at (-1.523, 3.090, -3.254); force (-0.124, -0.150, -0.044)
H18: at (-2.133, 1.334, -2.617); force (2.300, 3.185, 0.499)
H19: at (-0.320, 2.113, -2.364); force (-0.071, -0.147, -0.020)
H20: at (-2.210, 0.977, 0.003); force (-0.001, 0.024, -0.018)
H21: at (-0.773, 3.082, 1.808); force (0.009, 0.005, 0.004)
H22: at (-1.233, 1.361, 2.271); force (-0.002, -0.001, -0.004)
H23: at (-0.566, -0.320, -1.422); force (-0.006, 0.007, -0.009)
H24: at (0.370, -2.605, -1.388); force (0.000, 0.007, 0.007)
H25: at (2.295, -1.764, 2.341); force (-0.008, 0.000, 0.000)
H26: at (1.359, 0.527, 2.305); force (-0.002, 0.000, -0.002)